# Proton affinities (calculated, isolated molecules, 298.15 K, from a machine-learned potential, ±0.5 kcal/mol)

## N#Cc1ccc(C2CC=CCC2)cc1

| ion formed | atom | proton affinity (kcal/mol) |
| --- | --- | --- |
| [NH+]#Cc1ccc(C2CC=CCC2)cc1 | N | 198.2 |

## CC(C)C(C)CCCN

| ion formed | atom | proton affinity (kcal/mol) |
| --- | --- | --- |
| CC(C)C(C)CCC[NH3+] | N | 223.0 |